## Calculated isomers of C9H10F6N7P (gas phase, 298.15 K, from a machine-learned potential, ±0.3 kcal/mol)

isomer	enthalpy above the lowest of these (kcal/mol)
CP(C)[C@H](c1nn[nH]n1)[C@@H](n1cnc(C(F)(F)F)n1)C(F)(F)F	0.4
CP(C)[C@H](c1nn[nH]n1)[C@H](n1cnc(C(F)(F)F)n1)C(F)(F)F	0.0